**Enthalpies of isomers of C16H31N3O (computed, isolated molecules, 298.15 K, ±1.3 kJ/mol)**

| isomer | relative enthalpy (kJ/mol) |
| --- | --- |
| COC[C@H]1CN[C@H]2CCC[C@]23C[C@@H](N(C)C)[C@H](N)C[C@H]13 | 13 |
| COC[C@H]1CN[C@H]2CCC[C@]23C[C@H](N(C)C)[C@@H](N)C[C@@H]13 | 0 |
| COC[C@H]1CN[C@H]2CCC[C@]23C[C@@H](N(C)C)[C@H](N)C[C@@H]13 | 31 |
| COC[C@H]1CN[C@H]2CCC[C@]23C[C@@H](N(C)C)[C@@H](N)C[C@@H]13 | 32 |